## Geometry, computed (gas phase, Å, at the energy minimum)

20
C7H7NO5
C -0.3908 -0.8843 1.5035
O -1.7473 -2.5369 -0.3529
H -0.0037 0.3741 -2.2017
H 1.0648 -0.0416 2.7516
H 2.3683 1.0809 -2.4120
O -0.5284 -1.9905 1.9801
C -0.3195 0.9142 -0.1067
C 0.5524 0.5860 -1.2991
O 1.2191 2.1624 1.3391
C 1.9452 1.0030 -1.4198
N 0.4668 0.0814 1.9498
H -0.9218 1.7916 -0.3322
H -2.0974 0.0841 0.7986
H -1.4056 -2.6453 0.5565
O 1.6089 -0.3390 -1.0234
C -1.6369 -1.2662 -0.7258
C -1.1718 -0.2875 0.3469
C 0.5478 1.1917 1.1160
H 2.4000 1.6076 -0.6487
O -1.9500 -0.8857 -1.8199

Structure: O=C(O)[C@H]1C(=O)NC(=O)[C@H]1[C@H]1CO1

20
C7H7NO5
H -0.4392 0.5655 -1.1388
H 0.7896 -0.1059 1.5012
C 0.6570 -1.2144 -1.3316
O -2.2206 0.7754 0.3158
O 1.8353 1.8196 0.2031
H -1.6882 -0.0469 2.1942
H -0.8023 2.3710 0.4424
O 2.2309 1.0865 -1.8555
C -0.2412 -1.7928 0.7231
H 0.2278 -3.1938 -0.7948
C -1.5189 1.8099 1.0286
O -0.7018 -2.5076 1.5693
C 1.5693 1.0760 -0.6998
H -2.1331 2.3809 1.7105
O 1.1611 -1.3470 -2.4262
H 1.9430 0.3309 -2.4027
N 0.2131 -2.2235 -0.5225
C 0.4044 0.0989 -0.6167
C -1.2629 0.4039 1.3060
C -0.0235 -0.2867 0.7944

Structure: O=C(O)[C@H]1C(=O)NC(=O)[C@@H]1[C@H]1CO1